**Electron affinities of radicals (calculated, gas phase, 298.15 K, ±0.5 kcal/mol)**

radical,anion,electron affinity (kcal/mol)
CC(=O)NC(C)[NH],CC(=O)NC(C)[NH-],33.8
[CH2]C(=O)NC(C)N,[CH2-]C(=O)NC(C)N,38.7
CC(=O)NCC(N)[CH]C(=O)O,CC(=O)NCC(N)[CH-]C(=O)O,50.1
[CH2]C(=O)NCC(N)CC(=O)O,[CH2-]C(=O)NCC(N)CC(=O)O,51.4
[CH2]C(=O)CCC(N)OC(F)(F)F,[CH2-]C(=O)CCC(N)OC(F)(F)F,51.7
CC(=O)[CH]CC(N)OC(F)(F)F,CC(=O)[CH-]CC(N)OC(F)(F)F,52.1
CC(=O)[N]C(C)N,CC(=O)[N-]C(C)N,64.5
CC(=O)[N]CC(N)CC(=O)O,CC(=O)[N-]CC(N)CC(=O)O,79.6
CC(=O)NCC(N)CC([O])=O,CC(=O)NCC(N)CC(=O)[O-],92.4